Calculated isomers (gas phase, 298.15 K, from a machine-learned potential, ±0.01 eV)

**C11H17F2N5O2**

isomer	enthalpy above the lowest of these (eV)
OC[C@]1(/C=N/c2cnno2)CCN(CCC(F)F)CN1	0.000
OC[C@]1(/C=N\c2cnno2)CCN(CCC(F)F)CN1	0.148

**C3H3F3O2**

isomer	enthalpy above the lowest of these (eV)
O=C(O)CC(F)(F)F	0.000
CC(=O)OC(F)(F)F	0.215
O=COCC(F)(F)F	0.661
O=CCOC(F)(F)F	1.157
O/C=C\OC(F)(F)F	1.404
O[C@H]1O[C@@H]1C(F)(F)F	1.844
FC(F)(F)O[C@H]1CO1	1.933
FC(F)(F)[C@H]1COO1	4.403

**C9H15NO2**

isomer	enthalpy above the lowest of these (eV)
CC(=O)NC/C(O)=C/C1CCC1	0.000
CC(=O)NC/C(O)=C\C1CCC1	0.091

**C8H16NOP**

isomer	enthalpy above the lowest of these (eV)
C/N=C(\CC(C)=O)CP(C)C	0.000
C/N=C(/CC(C)=O)CP(C)C	0.028

**C19H24N4S**

isomer	enthalpy above the lowest of these (eV)
CNc1ncnc2c1CCC[C@H]2NC[C@H]1Cc2ccccc2CS1	0.000
CNc1ncnc2c1CCC[C@H]2NC[C@@H]1Cc2ccccc2CS1	0.005

**C10H11NO**

isomer	enthalpy above the lowest of these (eV)
N/C=C\[C@H](C=O)c1ccccc1	0.000
N/C=C/[C@H](C=O)c1ccccc1	0.128

**C8H16O**

isomer	enthalpy above the lowest of these (eV)
CC(C)[C@H]1CO[C@@H](C)C1	0.000
CC(C)[C@H]1CO[C@H](C)C1	0.018

**C9H13NO2**

isomer	enthalpy above the lowest of these (eV)
COC/C=C/C=C\C=C\C(N)=O	0.000
COC/C=C/C=C/C=C\C(N)=O	0.002
COC/C=C/C=C\C=C/C(N)=O	0.088